Relaxed molecules, calculated positions (Å). Atoms in the order of the SMILES, hydrogens last

CP(C)/C=C/Cc1ccc(Cl)cc1:

27
CP(C)/C=C/Cc1ccc(Cl)cc1
C 0.530 -3.240 1.300
P 0.854 -2.867 -0.472
C 2.607 -2.333 -0.316
C 0.070 -1.235 -0.561
C -0.832 -0.939 -1.502
C -1.546 0.378 -1.659
C -1.145 1.421 -0.655
C -1.800 1.520 0.571
C -1.407 2.455 1.522
C -0.341 3.298 1.239
Cl 0.160 4.464 2.418
C 0.328 3.222 0.026
C -0.080 2.282 -0.913
H 0.817 -2.411 1.948
H 1.095 -4.127 1.589
H -0.529 -3.452 1.439
H 3.226 -3.195 -0.072
H 2.734 -1.576 0.459
H 2.950 -1.928 -1.267
H 0.344 -0.483 0.177
H -1.093 -1.701 -2.229
H -2.622 0.197 -1.596
H -1.365 0.750 -2.671
H -2.628 0.860 0.788
H -1.918 2.531 2.470
H 1.151 3.892 -0.178
H 0.441 2.217 -1.860

Angles: C1–P2–C3 98°, C1–P2–C4 99°, C3–P2–C4 99°, P2–C4–C5 122°, C4–C5–C6 126°, C5–C6–C7 114°, C6–C7–C8 121°, C6–C7–C13 121°, C8–C7–C13 119°, C7–C8–C9 121°, C8–C9–C10 119°, C9–C10–Cl11 119°, C9–C10–C12 121°, Cl11–C10–C12 120°, C10–C12–C13 119°, C7–C13–C12 121°

O=[N+]([O-])c1ccc(-c2ccccc2)o1:

21
O=[N+]([O-])c1ccc(-c2ccccc2)o1
O 0.434 2.357 -4.378
N 0.960 1.776 -3.434
O 2.155 1.565 -3.296
C 0.075 1.314 -2.415
C -1.274 1.406 -2.312
C -1.587 0.768 -1.081
C -0.402 0.344 -0.543
C -0.055 -0.364 0.681
C -1.060 -0.744 1.575
C -0.738 -1.422 2.740
C 0.590 -1.726 3.028
C 1.593 -1.349 2.142
C 1.276 -0.670 0.972
O 0.628 0.682 -1.367
H -1.933 1.867 -3.024
H -2.563 0.641 -0.651
H -2.093 -0.512 1.358
H -1.521 -1.713 3.426
H 0.840 -2.256 3.936
H 2.625 -1.584 2.359
H 2.055 -0.377 0.284

Angles: O1–N2–O3 126°, O1–N2–C4 116°, O3–N2–C4 118°, N2–C4–C5 130°, N2–C4–O14 117°, C5–C4–O14 112°, C4–C5–C6 105°, C5–C6–C7 107°, C6–C7–C8 133°, C6–C7–O14 110°, C8–C7–O14 117°, C7–C8–C9 120°, C7–C8–C13 121°, C9–C8–C13 120°, C8–C9–C10 120°, C9–C10–C11 120°, C10–C11–C12 120°, C11–C12–C13 120°, C8–C13–C12 120°, C4–O14–C7 106°

COC(=O)C/C(=N/O)c1ccc(OC)cc1:

29
COC(=O)C/C(=N/O)c1ccc(OC)cc1
C 3.490 0.655 1.159
O 2.312 0.141 1.787
C 2.015 -1.123 1.460
O 2.686 -1.800 0.724
C 0.751 -1.584 2.145
C -0.381 -0.599 2.024
N -0.921 -0.303 3.150
O -2.016 0.564 3.030
C -0.754 -0.117 0.678
C -1.208 1.190 0.439
C -1.502 1.612 -0.841
C -1.368 0.738 -1.923
O -1.696 1.246 -3.137
C -1.563 0.385 -4.251
C -0.913 -0.558 -1.709
C -0.598 -0.966 -0.415
H 4.359 0.068 1.447
H 3.382 0.623 0.078
H 3.585 1.677 1.506
H 0.958 -1.727 3.205
H 0.489 -2.548 1.715
H -2.313 0.623 3.941
H -1.322 1.874 1.264
H -1.842 2.620 -1.031
H -0.530 0.056 -4.375
H -2.213 -0.486 -4.156
H -1.864 0.968 -5.115
H -0.792 -1.254 -2.525
H -0.231 -1.973 -0.274

Angles: C1–O2–C3 114°, O2–C3–O4 124°, O2–C3–C5 111°, O4–C3–C5 125°, C3–C5–C6 113°, C5–C6–N7 113°, C5–C6–C9 118°, N7–C6–C9 128°, C6–N7–O8 113°, C6–C9–C10 123°, C6–C9–C16 119°, C10–C9–C16 118°, C9–C10–C11 121°, C10–C11–C12 120°, C11–C12–O13 116°, C11–C12–C15 120°, O13–C12–C15 124°, C12–O13–C14 117°, C12–C15–C16 119°, C9–C16–C15 122°

C[Si](C)(C)C/C(S)=N\O:

22
C[Si](C)(C)C/C(S)=N\O
C -0.096 -0.772 1.734
Si -0.363 0.581 0.485
C 0.008 2.251 1.233
C -2.121 0.536 -0.138
C 0.832 0.367 -0.973
C 0.755 -0.967 -1.626
S -0.378 -1.110 -2.966
N 1.413 -2.018 -1.306
O 2.279 -1.747 -0.219
H -0.822 -0.690 2.546
H -0.209 -1.755 1.275
H 0.905 -0.723 2.162
H -0.135 3.052 0.505
H 1.038 2.303 1.589
H -0.649 2.450 2.080
H -2.361 -0.430 -0.584
H -2.817 0.711 0.684
H -2.298 1.303 -0.894
H 1.847 0.521 -0.604
H 0.612 1.145 -1.707
H -0.161 -2.416 -3.163
H 2.723 -2.591 -0.114

Angles: C1–Si2–C3 111°, C1–Si2–C4 110°, C1–Si2–C5 110°, C3–Si2–C4 110°, C3–Si2–C5 106°, C4–Si2–C5 110°, Si2–C5–C6 114°, C5–C6–S7 116°, C5–C6–N8 127°, S7–C6–N8 117°, C6–N8–O9 110°

C=C(C)[C@@H]1CC[C@@H](c2ccncc2)CC1:

34
C=C(C)[C@@H]1CC[C@@H](c2ccncc2)CC1
C -4.117 1.415 -0.313
C -2.989 1.443 0.401
C -2.891 2.246 1.667
C -1.774 0.667 -0.044
C -1.357 -0.398 0.975
C -0.163 -1.204 0.479
C 1.027 -0.294 0.162
C 2.223 -1.079 -0.306
C 2.190 -1.843 -1.472
C 3.323 -2.548 -1.859
N 4.473 -2.546 -1.177
C 4.499 -1.814 -0.062
C 3.418 -1.075 0.406
C 0.614 0.776 -0.852
C -0.581 1.578 -0.353
H -4.992 1.969 -0.001
H -4.191 0.837 -1.225
H -2.098 2.993 1.602
H -3.826 2.763 1.868
H -2.663 1.611 2.523
H -2.042 0.149 -0.970
H -1.089 0.088 1.919
H -2.200 -1.059 1.184
H 0.130 -1.949 1.221
H -0.444 -1.752 -0.426
H 1.311 0.217 1.089
H 1.298 -1.895 -2.081
H 3.310 -3.142 -2.763
H 5.432 -1.818 0.487
H 3.511 -0.502 1.319
H 0.358 0.291 -1.799
H 1.459 1.436 -1.054
H -0.872 2.324 -1.094
H -0.294 2.120 0.553

Angles: C1–C2–C3 121°, C1–C2–C4 121°, C3–C2–C4 118°, C2–C4–C5 112°, C2–C4–C15 112°, C5–C4–C15 110°, C4–C5–C6 111°, C5–C6–C7 111°, C6–C7–C8 112°, C6–C7–C14 110°, C8–C7–C14 112°, C7–C8–C9 122°, C7–C8–C13 121°, C9–C8–C13 117°, C8–C9–C10 119°, C9–C10–N11 124°, C10–N11–C12 116°, N11–C12–C13 124°, C8–C13–C12 120°, C7–C14–C15 111°, C4–C15–C14 111°

C=C(/C=C/CCO)c1ccncc1:

26
C=C(/C=C/CCO)c1ccncc1
C -1.687 -1.481 1.685
C -0.722 -0.882 0.969
C -0.384 0.523 1.212
C 0.416 1.281 0.449
C 0.655 2.736 0.691
C -0.122 3.588 -0.310
O -1.520 3.435 -0.162
C -0.001 -1.640 -0.082
C 1.390 -1.744 -0.084
C 2.009 -2.500 -1.070
N 1.353 -3.140 -2.042
C 0.024 -3.031 -2.038
C -0.691 -2.304 -1.092
H -2.222 -0.942 2.454
H -1.945 -2.518 1.522
H -0.856 0.973 2.080
H 0.877 0.848 -0.432
H 0.343 3.009 1.700
H 1.719 2.966 0.590
H 0.085 4.643 -0.142
H 0.191 3.339 -1.330
H -1.711 2.492 -0.189
H 1.980 -1.256 0.678
H 3.088 -2.601 -1.079
H -0.499 -3.549 -2.831
H -1.769 -2.247 -1.147

Angles: C1–C2–C3 120°, C1–C2–C8 120°, C3–C2–C8 120°, C2–C3–C4 126°, C3–C4–C5 124°, C4–C5–C6 111°, C5–C6–O7 112°, C2–C8–C9 122°, C2–C8–C13 121°, C9–C8–C13 117°, C8–C9–C10 119°, C9–C10–N11 124°, C10–N11–C12 117°, N11–C12–C13 124°, C8–C13–C12 119°

COCCC(=O)N(C)Cc1cccs1:

29
COCCC(=O)N(C)Cc1cccs1
C -0.949 -0.319 -4.889
O -1.382 0.087 -3.613
C -0.674 -0.586 -2.592
C -1.199 -0.073 -1.271
C -0.484 -0.732 -0.110
O 0.422 -1.531 -0.297
N -0.905 -0.406 1.147
C -1.772 0.719 1.433
C -0.121 -0.926 2.262
C 1.070 -0.073 2.586
C 2.292 -0.080 1.971
C 3.177 0.902 2.494
C 2.611 1.637 3.497
S 1.005 1.139 3.806
H -1.526 0.236 -5.623
H -1.111 -1.391 -5.038
H 0.116 -0.106 -5.031
H -0.821 -1.668 -2.672
H 0.400 -0.396 -2.678
H -2.272 -0.259 -1.211
H -1.063 1.008 -1.225
H -2.340 0.503 2.336
H -2.474 0.878 0.622
H -1.204 1.638 1.596
H 0.216 -1.922 1.988
H -0.784 -1.005 3.123
H 2.528 -0.763 1.169
H 4.188 1.052 2.148
H 3.053 2.434 4.071

Angles: C1–O2–C3 111°, O2–C3–C4 107°, C3–C4–C5 111°, C4–C5–O6 121°, C4–C5–N7 117°, O6–C5–N7 122°, C5–N7–C8 123°, C5–N7–C9 117°, C8–N7–C9 117°, N7–C9–C10 113°, C9–C10–C11 128°, C9–C10–S14 122°, C11–C10–S14 111°, C10–C11–C12 113°, C11–C12–C13 113°, C12–C13–S14 111°, C10–S14–C13 92°